# Calculated reaction thermochemistry (gas phase, 298.15 K, machine-learned potential, ±3 kJ/mol)

reaction: type, reaction enthalpy (kJ/mol), Gibbs energy of reaction (kJ/mol)
OB(O)CNc1cncs1 + ClCl -> OB(O)CNc1cnc(Cl)s1 + Cl: chlorination of the aromatic ring, -114, -112
OB(O)CNc1cncs1 + ClCl -> OB(O)C(Cl)Nc1cncs1 + Cl: chlorination of a saturated carbon, -134, -131
OB(O)CNc1cncs1 + O[N+](=O)[O-] -> O=[N+]([O-])c1ncc(NCB(O)O)s1 + O: nitration of the aromatic ring with nitric acid, -112, -107
OB(O)CNc1cncs1 + ClCl -> OB(O)CNc1scnc1Cl + Cl: chlorination of the aromatic ring, -122, -120
COc1cccc(C=CCN)c1 + ClCl -> COc1cc(Cl)cc(C=CCN)c1 + Cl: chlorination of the aromatic ring, -123, -121
COc1cccc(C=CCN)c1 + ClCl -> NCC=Cc1cccc(OCCl)c1 + Cl: chlorination of a saturated carbon, -126, -123
COc1cccc(C=CCN)c1 + C -> C=CCN + COc1cccc(C)c1: exchange of groups with methane, 30, 20
COc1cccc(C=CCN)c1 + C=CC=C -> COc1cccc(C2CC=CCC2CN)c1: Diels-Alder reaction with 1,3-butadiene, -158, -92